Electron affinities of radicals, computed (gas phase, 298.15 K, machine-learned potential, ±0.02 eV)

| radical | anion | electron affinity (eV) |
| --- | --- | --- |
| [CH2]C(=O)CC(=O)N=CC(N)=O | [CH2-]C(=O)CC(=O)N=CC(N)=O | 2.937 |
| CC(=O)[CH]C(=O)N=CC(N)=O | CC(=O)[CH-]C(=O)N=CC(N)=O | 3.364 |
| CC(=O)CC(=O)N=CC([NH])=O | CC(=O)CC(=O)N=CC([NH-])=O | 3.510 |